Reaction energies, calculated (gas phase, 298.15 K, ±0.8 kcal/mol)

reaction: type | ΔH (kcal/mol) | Gibbs energy of reaction (kcal/mol)
CC(=O)Nc1cc(CN)ncn1 + chlorine (ClCl) → CC(=O)Nc1cc(CN)nc(Cl)n1 + hydrogen chloride (Cl): chlorination of the aromatic ring | -29.8 | -29.5